Calculated positions (Å), relaxed molecules. Atoms in the order of the SMILES, hydrogens last

{"atoms": ["O", "C", "C", "C", "C", "N", "C", "C", "O", "H", "H", "H", "H", "H", "H", "H", "H", "H", "H", "H"],
 "positions": [[0.315, 2.09, -1.38], [1.295, 1.094, -1.602], [2.293, 1.0, -0.477], [2.034, 0.49, 0.737], [0.749, -0.06, 1.171], [-0.371, 0.326, 0.7], [-1.561, -0.355, 1.169], [-2.169, -1.163, 0.045], [-1.282, -2.237, -0.231], [-0.191, 1.751, -0.623], [1.805, 1.358, -2.525], [0.824, 0.114, -1.74], [3.294, 1.368, -0.663], [2.836, 0.432, 1.464], [0.787, -0.833, 1.945], [-2.285, 0.396, 1.489], [-1.347, -1.022, 2.011], [-2.298, -0.524, -0.832], [-3.147, -1.536, 0.359], [-1.583, -2.688, -1.02]]}

Bonds of each atom but hydrogen, with their lengths:
O1: C2 1.415, H10 0.972
C2: O1 1.415, C3 1.507, H11 1.087, H12 1.096
C3: C2 1.507, C4 1.342, H13 1.083
C4: C3 1.342, C5 1.464, H14 1.084
C5: C4 1.464, N6 1.275, H15 1.095
N6: C5 1.275, C7 1.449
C7: N6 1.449, C8 1.512, H16 1.091, H17 1.095
C8: C7 1.512, O9 1.420, H18 1.093, H19 1.093
O9: C8 1.420, H20 0.957

Double bonds: C3=C4, C5=N6

SMILES: OC/C=C\C=N\CCO

---

{"atoms": ["C", "C", "C", "C", "C", "O", "C", "C", "C", "N", "H", "H", "H", "H", "H", "H", "H", "H", "H", "H", "H"],
 "positions": [[-4.638, -0.61, -0.922], [-3.499, -0.971, -1.086], [-2.11, -1.388, -1.264], [-1.153, -0.489, -0.492], [0.289, -0.921, -0.671], [0.573, -1.878, -1.367], [1.36, -0.165, 0.011], [1.161, 0.901, 0.793], [2.243, 1.674, 1.493], [3.613, 1.241, 1.309], [-5.645, -0.304, -0.788], [-1.854, -1.374, -2.323], [-1.989, -2.42, -0.936], [-1.257, 0.547, -0.82], [-1.397, -0.499, 0.572], [2.356, -0.551, -0.17], [0.151, 1.263, 0.956], [2.023, 1.674, 2.564], [2.168, 2.72, 1.185], [3.736, 0.288, 1.626], [3.868, 1.263, 0.33]]}

Bonds of each atom but hydrogen, with their lengths:
C1: C2 1.206, H11 1.061
C2: C1 1.206, C3 1.461
C3: C2 1.461, C4 1.523, H12 1.090, H13 1.090
C4: C3 1.523, C5 1.516, H14 1.092, H15 1.092
C5: C4 1.516, O6 1.217, C7 1.478
O6: C5 1.217
C7: C5 1.478, C8 1.337, H16 1.083
C8: C7 1.337, C9 1.503, H17 1.085
C9: C8 1.503, N10 1.449, H18 1.093, H19 1.093
N10: C9 1.449, H20 1.012, H21 1.012

Double bonds: C5=O6, C7=C8
Triple bond: C1#C2

SMILES: C#CCCC(=O)/C=C/CN

---

{"atoms": ["C", "Si", "C", "C", "C", "C", "C", "F", "C", "C", "C", "H", "H", "H", "H", "H", "H", "H", "H", "H", "H", "H", "H", "H", "H", "H", "H", "H"],
 "positions": [[-0.992, -2.26, -0.264], [-0.47, -0.596, -0.933], [0.502, -0.885, -2.506], [-2.003, 0.418, -1.281], [0.588, 0.262, 0.378], [1.209, 1.438, 0.201], [1.188, 2.26, -1.04], [0.819, 3.568, -0.722], [0.687, -0.441, 1.695], [-0.429, -0.283, 2.697], [0.932, 0.291, 2.981], [-1.546, -2.16, 0.669], [-0.133, -2.906, -0.076], [-1.636, -2.767, -0.986], [0.837, 0.039, -2.977], [1.385, -1.492, -2.302], [-0.111, -1.423, -3.232], [-1.772, 1.417, -1.65], [-2.593, 0.533, -0.37], [-2.628, -0.081, -2.024], [1.805, 1.864, 1.004], [2.177, 2.317, -1.497], [0.477, 1.894, -1.777], [1.098, -1.442, 1.645], [-1.212, 0.419, 2.446], [-0.749, -1.154, 3.249], [1.029, 1.365, 2.946], [1.54, -0.196, 3.729]]}

Bonds of each atom but hydrogen, with their lengths:
C1: Si2 1.868, H12 1.090, H13 1.091, H14 1.092
Si2: C1 1.868, C3 1.872, C4 1.871, C5 1.891
C3: Si2 1.872, H15 1.090, H16 1.091, H17 1.092
C4: Si2 1.871, H18 1.090, H19 1.091, H20 1.092
C5: Si2 1.891, C6 1.342, C9 1.496
C6: C5 1.342, C7 1.489, H21 1.087
C7: C6 1.489, F8 1.396, H22 1.091, H23 1.087
F8: C7 1.396
C9: C5 1.496, C10 1.508, C11 1.500, H24 1.083
C10: C9 1.508, C11 1.504, H25 1.081, H26 1.080
C11: C9 1.500, C10 1.504, H27 1.079, H28 1.080

Double bond: C5=C6

SMILES: C[Si](C)(C)/C(=C\CF)C1CC1

---

{"atoms": ["C", "S", "O", "O", "C", "C", "C", "O", "C", "C", "C", "C", "C", "C", "H", "H", "H", "H", "H", "H", "H", "H", "H", "H", "H", "H"],
 "positions": [[1.812, -1.557, 0.609], [1.8, -0.239, 1.784], [3.151, -0.05, 2.224], [0.762, -0.5, 2.742], [1.345, 1.223, 0.87], [-0.157, 1.388, 0.682], [-0.466, 2.763, 0.123], [0.37, 3.555, -0.232], [-0.784, 0.35, -0.222], [-1.667, -0.598, 0.29], [-2.205, -1.576, -0.539], [-1.866, -1.612, -1.888], [-0.993, -0.662, -2.408], [-0.458, 0.317, -1.579], [2.127, -2.433, 1.174], [0.817, -1.702, 0.199], [2.538, -1.33, -0.167], [1.751, 2.035, 1.472], [1.888, 1.212, -0.074], [-0.641, 1.322, 1.66], [-1.542, 2.991, 0.039], [-1.907, -0.585, 1.344], [-2.883, -2.313, -0.131], [-2.283, -2.374, -2.532], [-0.732, -0.68, -3.456], [0.221, 1.056, -1.988]]}

Bonds of each atom but hydrogen, with their lengths:
C1: S2 1.766, H15 1.089, H16 1.086, H17 1.087
S2: C1 1.766, O3 1.433, O4 1.436, C5 1.783
O3: S2 1.433
O4: S2 1.436
C5: S2 1.783, C6 1.523, H18 1.089, H19 1.089
C6: C5 1.523, C7 1.516, C9 1.513, H20 1.093
C7: C6 1.516, O8 1.205, H21 1.103
O8: C7 1.205
C9: C6 1.513, C10 1.393, C14 1.396
C10: C9 1.393, C11 1.390, H22 1.081
C11: C10 1.390, C12 1.391, H23 1.081
C12: C11 1.391, C13 1.391, H24 1.081
C13: C12 1.391, C14 1.390, H25 1.080
C14: C9 1.396, C13 1.390, H26 1.084

Double bonds: S2=O3, S2=O4, C7=O8
Aromatic bonds: C9:C10, C9:C14, C10:C11, C11:C12, C12:C13, C13:C14

SMILES: CS(=O)(=O)C[C@@H](C=O)c1ccccc1

---

{"atoms": ["C", "Si", "C", "C", "N", "C", "C", "O", "O", "C", "F", "F", "H", "H", "H", "H", "H", "H", "H", "H", "H", "H", "H", "H", "H"],
 "positions": [[2.283, 1.104, -1.118], [0.65, 0.225, -0.992], [-0.652, 1.104, -1.993], [0.761, -1.55, -1.54], [0.268, 0.2, 0.717], [-0.947, -0.4, 1.225], [-0.678, -1.467, 2.298], [-1.564, -1.994, 2.913], [0.609, -1.76, 2.456], [-1.914, 0.62, 1.795], [-1.247, 1.414, 2.678], [-2.369, 1.429, 0.807], [3.065, 0.579, -0.57], [2.597, 1.181, -2.159], [2.214, 2.119, -0.723], [-0.748, 2.146, -1.688], [-0.402, 1.081, -3.055], [-1.63, 0.637, -1.872], [-0.196, -2.066, -1.439], [1.047, -1.608, -2.591], [1.502, -2.102, -0.96], [0.512, 1.03, 1.242], [-1.482, -0.922, 0.427], [1.077, -1.165, 1.838], [-2.757, 0.164, 2.306]]}

Bonds of each atom but hydrogen, with their lengths:
C1: Si2 1.859, H13 1.090, H14 1.090, H15 1.091
Si2: C1 1.859, C3 1.863, C4 1.861, N5 1.751
C3: Si2 1.863, H16 1.090, H17 1.091, H18 1.091
C4: Si2 1.861, H19 1.092, H20 1.091, H21 1.091
N5: Si2 1.751, C6 1.447, H22 1.012
C6: N5 1.447, C7 1.537, C10 1.517, H23 1.093
C7: C6 1.537, O8 1.200, O9 1.329
O8: C7 1.200
O9: C7 1.329, H24 0.977
C10: C6 1.517, F11 1.362, F12 1.356, H25 1.086
F11: C10 1.362
F12: C10 1.356

Double bond: C7=O8

SMILES: C[Si](C)(C)N[C@@H](C(=O)O)C(F)F

---

{"atoms": ["C", "C", "O", "O", "C", "Br", "C", "C", "N", "C", "C", "H", "H", "H", "H", "H", "H", "H", "H", "H", "H", "H", "H", "H", "H"],
 "positions": [[0.628, 3.295, 1.558], [0.813, 1.819, 1.716], [1.808, 1.263, 2.084], [-0.34, 1.162, 1.397], [-0.323, -0.232, 1.563], [-0.726, -0.672, 3.43], [-1.369, -0.834, 0.659], [-1.067, -0.544, -0.807], [0.284, -0.926, -1.188], [0.599, -0.405, -2.505], [0.455, -2.369, -1.176], [1.593, 3.786, 1.607], [-0.007, 3.653, 2.367], [0.129, 3.517, 0.619], [0.676, -0.617, 1.392], [-2.345, -0.421, 0.916], [-1.412, -1.904, 0.853], [-1.819, -1.051, -1.433], [-1.168, 0.527, -0.98], [0.506, 0.679, -2.503], [-0.066, -0.81, -3.285], [1.624, -0.663, -2.763], [1.473, -2.613, -1.471], [-0.238, -2.871, -1.87], [0.291, -2.769, -0.179]]}

Bonds of each atom but hydrogen, with their lengths:
C1: C2 1.496, H12 1.084, H13 1.089, H14 1.086
C2: C1 1.496, O3 1.198, O4 1.365
O3: C2 1.198
O4: C2 1.365, C5 1.404
C5: O4 1.404, Br6 1.960, C7 1.508, H15 1.084
Br6: C5 1.960
C7: C5 1.508, C8 1.525, H16 1.091, H17 1.088
C8: C7 1.525, N9 1.455, H18 1.102, H19 1.090
N9: C8 1.455, C10 1.451, C11 1.453
C10: N9 1.451, H20 1.088, H21 1.102, H22 1.088
C11: N9 1.453, H23 1.088, H24 1.102, H25 1.087

Double bond: C2=O3

SMILES: CC(=O)O[C@@H](Br)CCN(C)C

---

{"atoms": ["O", "C", "C", "C", "O", "C", "C", "C", "C", "H", "H", "H", "H", "H", "H", "H", "H", "H", "H", "H", "H"],
 "positions": [[-1.329, -1.659, -2.479], [-0.647, -2.498, -1.567], [0.572, -1.816, -0.961], [0.176, -0.731, -0.004], [-0.558, 0.375, -0.583], [0.748, 0.614, -0.039], [0.797, 1.497, 1.157], [-0.414, 1.643, 2.028], [0.015, 2.78, 1.143], [-1.37, -0.781, -2.087], [-1.318, -2.83, -0.767], [-0.343, -3.38, -2.129], [1.173, -2.553, -0.423], [1.182, -1.403, -1.765], [-0.251, -1.056, 0.94], [1.496, 0.811, -0.801], [1.761, 1.522, 1.647], [-0.257, 1.737, 3.091], [-1.302, 1.106, 1.73], [-0.591, 2.969, 0.27], [0.458, 3.651, 1.6]]}

Bonds of each atom but hydrogen, with their lengths:
O1: C2 1.414, H10 0.962
C2: O1 1.414, C3 1.523, H11 1.096, H12 1.089
C3: C2 1.523, C4 1.500, H13 1.093, H14 1.090
C4: C3 1.500, O5 1.448, C6 1.462, H15 1.086
O5: C4 1.448, C6 1.435
C6: C4 1.462, O5 1.435, C7 1.487, H16 1.086
C7: C6 1.487, C8 1.499, C9 1.503, H17 1.082
C8: C7 1.499, C9 1.503, H18 1.079, H19 1.080
C9: C7 1.503, C8 1.503, H20 1.079, H21 1.079

SMILES: OCC[C@@H]1O[C@H]1C1CC1

---

{"atoms": ["C", "O", "C", "O", "C", "N", "C", "S", "C", "O", "O", "H", "H", "H", "H", "H", "H", "H", "H", "H"],
 "positions": [[-2.264, -0.705, 0.82], [-1.095, -0.388, 0.06], [0.093, -0.884, 0.606], [0.322, -0.466, 1.904], [0.044, -2.375, 0.651], [0.003, -3.529, 0.617], [1.21, -0.485, -0.364], [1.47, 1.276, -0.511], [0.198, 1.872, -1.572], [2.724, 1.451, -1.173], [1.268, 1.847, 0.798], [-2.191, -0.298, 1.825], [-3.093, -0.252, 0.29], [-2.405, -1.785, 0.868], [0.608, 0.462, 1.855], [1.023, -0.884, -1.359], [2.166, -0.859, 0.0], [0.304, 1.398, -2.544], [0.38, 2.942, -1.652], [-0.766, 1.662, -1.123]]}

Bonds of each atom but hydrogen, with their lengths:
C1: O2 1.430, H12 1.087, H13 1.083, H14 1.090
O2: C1 1.430, C3 1.398
C3: O2 1.398, O4 1.383, C5 1.492, C7 1.532
O4: C3 1.383, H15 0.972
C5: C3 1.492, N6 1.155
N6: C5 1.155
C7: C3 1.532, S8 1.786, H16 1.088, H17 1.089
S8: C7 1.786, C9 1.760, O10 1.429, O11 1.442
C9: S8 1.760, H18 1.087, H19 1.088, H20 1.084
O10: S8 1.429
O11: S8 1.442

Double bonds: S8=O10, S8=O11
Triple bond: C5#N6

SMILES: CO[C@@](O)(C#N)CS(C)(=O)=O